Computed vibrations (isolated molecules, harmonic):

CC(C)[C@@]12C[C@@H]3NC[C@]3(Cl)[C@@H]1CCCO2, C12H20ClNO:

Frequencies (harmonic, cm-1): 23, 35, 114, 146, 157, 205, 220, 227, 234, 238, 268, 314, 322, 353, 369, 416, 418, 423, 502, 522, 552, 573, 622, 672, 772, 800, 812, 847, 865, 874, 895, 908, 925, 934, 949, 977, 978, 1011, 1024, 1034, 1053, 1059, 1071, 1086, 1106, 1127, 1148, 1165, 1198, 1204, 1212, 1240, 1245, 1253, 1262, 1290, 1308, 1315, 1326, 1337, 1353, 1362, 1374, 1377, 1386, 1400, 1406, 1412, 1425, 1428, 1472, 1489, 1497, 1498, 1501, 1514, 1516, 1520, 1525, 3018, 3028, 3036, 3040, 3048, 3055, 3062, 3072, 3075, 3079, 3092, 3097, 3104, 3110, 3113, 3116, 3122, 3128, 3156, 3530
Zero-point energy: 194.5 kcal/mol
Entropy at 298.15 K (vibrations below 60 cm^-1 counted as 60): 488.9 J/(mol K)
Rotational constants (GHz): 0.789, 0.465, 0.438

CC(C)[C@@]12C[C@@H]3NC[C@]3(Cl)[C@H]1CCCO2, C12H20ClNO:

Frequencies (harmonic, cm-1): 83, 99, 135, 155, 159, 202, 217, 226, 255, 261, 292, 319, 338, 360, 362, 407, 430, 452, 496, 513, 560, 582, 654, 661, 675, 737, 813, 855, 876, 884, 911, 933, 944, 949, 962, 973, 983, 1013, 1031, 1045, 1054, 1076, 1083, 1091, 1115, 1120, 1149, 1166, 1169, 1188, 1202, 1211, 1222, 1245, 1272, 1274, 1296, 1314, 1327, 1336, 1344, 1352, 1365, 1376, 1381, 1396, 1407, 1411, 1427, 1430, 1485, 1490, 1495, 1497, 1502, 1510, 1517, 1524, 1534, 2982, 3017, 3034, 3038, 3042, 3045, 3049, 3052, 3072, 3078, 3084, 3102, 3102, 3112, 3117, 3125, 3134, 3136, 3161, 3544
Zero-point energy: 194.7 kcal/mol
Entropy at 298.15 K (vibrations below 60 cm^-1 counted as 60): 477.8 J/(mol K)
Rotational constants (GHz): 0.759, 0.481, 0.466

C#Cc1nc2c(o1)[C@@H](Cl)[C@@H](/C(CP(C)C)=N/O)C2, C12H14ClN2O2P:

Frequencies (harmonic, cm-1): 24, 35, 37, 66, 82, 92, 118, 130, 144, 175, 195, 208, 212, 223, 256, 273, 278, 314, 331, 366, 376, 411, 439, 486, 514, 553, 593, 614, 640, 672, 686, 690, 701, 727, 729, 742, 745, 754, 799, 826, 845, 864, 900, 922, 947, 958, 970, 993, 1007, 1060, 1134, 1148, 1174, 1212, 1220, 1231, 1248, 1255, 1266, 1316, 1319, 1334, 1369, 1383, 1419, 1440, 1460, 1464, 1470, 1476, 1479, 1497, 1537, 1673, 1702, 2187, 3023, 3026, 3032, 3053, 3081, 3116, 3120, 3122, 3127, 3128, 3130, 3130, 3461, 3843
Zero-point energy: 152.3 kcal/mol
Entropy at 298.15 K (vibrations below 60 cm^-1 counted as 60): 588.7 J/(mol K)
Rotational constants (GHz): 0.764, 0.161, 0.159